**Enthalpies of isomers of C13H19Cl2FN4O3S, computed (gas phase, 298.15 K, ±0.3 kcal/mol)**

{"isomer": "CNc1c(S(=O)(=O)N[C@H]2CNCCCN[C@@H]2Cl)cc(O)c(F)c1Cl", "enthalpy_above_the_lowest_of_these_kcal_per_mol": 0.0}
{"isomer": "CNc1c(S(=O)(=O)N[C@H]2CNCCCN[C@H]2Cl)cc(O)c(F)c1Cl", "enthalpy_above_the_lowest_of_these_kcal_per_mol": 2.1}